## Tautomeric equilibria (computed, gas phase, 298.15 K, from a machine-learned potential, ±0.4 kcal/mol)

| tautomer A | tautomer B | ΔH (A to B) (kcal/mol) | ΔG (A to B) (kcal/mol) |
| --- | --- | --- | --- |
| CSCNC(=O)NCS | CSCN=C(O)NCS | 13.2 | 13.8 |
| CSCNC(=O)NCS | CSCNC(O)=NCS | 16.6 | 17.1 |
| N#CCNC(=O)NCF | N#CCNC(O)=NCF | 13.9 | 14.0 |
| N#CCNC(=O)NCF | N#CCN=C(O)NCF | 14.8 | 14.9 |
| NCCNC(=O)NCF | NCCN=C(O)NCF | 12.2 | 13.2 |
| NCCNC(=O)NCF | NCCNC(O)=NCF | 15.4 | 15.7 |